# Reaction enthalpies from bond strengths, computed (isolated molecules, 298.15 K, bond dissociation enthalpies in kcal/mol, ±0.6 kcal/mol)

COC(=O)C1CSCC(P(C)C)C1 + Cl -> CCl + CP(C)C1CSCC(C(=O)O)C1; broken C-O in COC(=O)C1CSCC(P(C)C)C1 88.1, Cl-H in Cl 103.0; formed C-Cl in CCl 83.6, O-H in CP(C)C1CSCC(C(=O)O)C1 109.7; ΔH 191.1 - 193.3 = -2.2 kcal/mol